**Bond dissociation enthalpies, computed (gas phase, 298.15 K, from a machine-learned potential, ±0.02 eV)**

**O=C(O)CCC[N+](=O)[O-]**

bond: radicals formed; bond dissociation enthalpy (eV)
- C-N: [CH2]CCC(=O)O + O=[N+][O-]; 2.715
- C-C: [CH2]C(=O)O + [CH2]C[N+](=O)[O-]; 3.816
- C-C: [CH2]CC(=O)O + [CH2][N+](=O)[O-]; 3.959
- C-C: O=[C]O + [CH2]CC[N+](=O)[O-]; 4.069
- C-H: O=C(O)[CH]CC[N+](=O)[O-] + hydrogen atom, [H]; 4.130
- C-H: O=C(O)CC[CH][N+](=O)[O-] + hydrogen atom, [H]; 4.193
- C-H: O=C(O)C[CH]C[N+](=O)[O-] + hydrogen atom, [H]; 4.363
- C-O: O=[C]CCC[N+](=O)[O-] + hydroxyl radical, [OH]; 4.788
- O-H: [O]C(=O)CCC[N+](=O)[O-] + hydrogen atom, [H]; 4.821

**NCCNCN**

- C-C: [CH2]N + [CH2]NCN; 3.278
- C-N: [NH]CCN + [CH2]N; 3.367
- C-N: [CH2]NCCN + amino radical, [NH2]; 3.466
- C-N: [CH2]CN + [NH]CN; 3.598
- C-N: amino radical, [NH2] + [CH2]CNCN; 3.767
- C-H: N[CH]CNCN + hydrogen atom, [H]; 3.948
- C-H: N[CH]NCCN + hydrogen atom, [H]; 3.958
- C-H: NC[CH]NCN + hydrogen atom, [H]; 3.995
- N-H: NCC[N]CN + hydrogen atom, [H]; 4.046
- N-H: [NH]CCNCN + hydrogen atom, [H]; 4.314
- N-H: [NH]CNCCN + hydrogen atom, [H]; 4.350

**NNC1CC1C(F)(F)F**

- N-N: amino radical, [NH2] + [NH]C1CC1C(F)(F)F; 2.681
- C-N: [NH]N + FC(F)(F)C1[CH]C1; 3.375
- N-H: N[N]C1CC1C(F)(F)F + hydrogen atom, [H]; 3.462
- N-H: [NH]NC1CC1C(F)(F)F + hydrogen atom, [H]; 3.584
- C-H: NN[C]1CC1C(F)(F)F + hydrogen atom, [H]; 4.335
- C-C: NNC1[CH]C1 + F[C](F)F; 4.782
- C-H: NNC1[CH]C1C(F)(F)F + hydrogen atom, [H]; 4.807
- C-H: NNC1C[C]1C(F)(F)F + hydrogen atom, [H]; 4.839
- C-F: NNC1CC1[C](F)F + fluorine atom, [F]; 5.491

**C=C(Br)COC=CO**

- C-O: [CH2]C(=C)Br + [O]C=CO; 1.661
- O-H: C=C(Br)COC=C[O] + hydrogen atom, [H]; 3.398
- C-Br: C=[C]COC=CO + bromine atom, [Br]; 3.439
- C-H: C=C(Br)[CH]OC=CO + hydrogen atom, [H]; 3.647
- C-C: C=[C]Br + [CH2]OC=CO; 4.204
- C-O: C=C(Br)C[O] + [CH]=CO; 4.307
- C-O: [CH]=COCC(=C)Br + hydroxyl radical, [OH]; 4.702
- C-H: [CH]=C(Br)COC=CO + hydrogen atom, [H]; 4.797
- C-H: C=C(Br)CO[C]=CO + hydrogen atom, [H]; 4.810
- C-H: C=C(Br)COC=[C]O + hydrogen atom, [H]; 4.878